Relaxed molecules, computed positions (Å). Atoms in no particular order

atom  x (Å)   y (Å)   z (Å)
H1    -0.165  4.223   0.159
H2    2.135   1.174   -1.774
O3    -1.396  -3.025  0.833
C4    1.005   2.804   -0.952
H5    -0.748  -1.824  2.885
C6    0.183   3.200   0.106
C7    1.465   1.487   -0.982
H8    -1.501  -4.176  -2.319
H9    -0.315  0.499   3.087
H10   -0.587  -1.425  -0.143
C11   -0.450  -1.263  2.010
H12   -0.812  2.622   1.904
C13   -0.182  0.045   2.111
H14   0.810   4.514   -2.026
C15   -1.090  -3.622  -1.491
C16   1.094   0.582   0.002
C17   -0.177  2.295   1.090
F18   0.818   -2.647  0.574
C19   0.248   0.962   1.049
C20   -0.425  -2.040  0.743
H21   1.499   -0.420  -0.027
H22   -0.170  -3.079  -1.639
C23   -1.729  -3.672  -0.325
N24   1.423   3.727   -1.908
H25   -2.618  -4.262  -0.175
H26   1.685   3.324   -2.792

Bonds of each atom but hydrogen, with their lengths:
O3: C20 1.386, C23 1.368
C4: C6 1.397, C7 1.395, N24 1.393
C6: H1 1.082, C4 1.397, C17 1.385
C7: H2 1.084, C4 1.395, C16 1.387
C11: H5 1.081, C13 1.339, C20 1.486
C13: H9 1.085, C11 1.339, C19 1.468
C15: H8 1.078, H22 1.078, C23 1.331
C16: C7 1.387, C19 1.399, H21 1.081
C17: C6 1.385, H12 1.083, C19 1.400
F18: C20 1.394
C19: C13 1.468, C16 1.399, C17 1.400
C20: O3 1.386, H10 1.091, C11 1.486, F18 1.394
C23: O3 1.368, C15 1.331, H25 1.077
N24: C4 1.393, H14 1.005, H26 1.006

Double bonds: C11=C13, C15=C23
Aromatic bonds: C4:C6, C4:C7, C6:C17, C7:C16, C16:C19, C17:C19

C20 [C@H]: H10, F18, C11 anticlockwise seen from O3
C11=C13 Z: C20 and C19 on the same side

SMILES: C=CO[C@H](F)/C=C\c1ccc(N)cc1

Atoms in the order of the SMILES: C15, C23, O3, C20, F18, C11, C13, C19, C16, C7, C4, N24, C6, C17


atom  x (Å)   y (Å)   z (Å)
H1    -1.857  -1.664  -0.581
O2    0.174   -2.380  -2.360
H3    0.564   -1.282  2.345
C4    0.779   -0.258  -0.956
C5    0.506   -0.638  1.478
C6    0.361   1.155   -0.720
H7    -0.262  2.650   0.613
O8    2.170   1.506   2.400
H9    0.323   1.802   -1.585
H10   -2.529  -1.497  -2.227
H11   -2.192  -0.033  -1.261
C12   0.033   1.616   0.486
O13   0.516   1.784   3.779
H14   1.146   -2.127  0.145
N15   1.001   1.411   2.723
S16   -0.274  -1.027  -2.208
C17   0.054   0.766   1.714
H18   1.743   -0.285  -1.478
C19   -1.880  -1.051  -1.476
O20   -0.305  -0.141  -3.334
H21   -0.904  0.794   2.231
C22   0.833   -1.100  0.273

Bonds of each atom but hydrogen, with their lengths:
O2: S16 1.433
C4: C6 1.492, S16 1.808, H18 1.097, C22 1.491
C5: H3 1.082, C17 1.494, C22 1.331
C6: C4 1.492, H9 1.081, C12 1.332
O8: N15 1.217
C12: C6 1.332, H7 1.083, C17 1.494
O13: N15 1.220
N15: O8 1.217, O13 1.220, C17 1.527
S16: O2 1.433, C4 1.808, C19 1.765, O20 1.433
C17: C5 1.494, C12 1.494, N15 1.527, H21 1.089
C19: H1 1.085, H10 1.088, H11 1.086, S16 1.765
O20: S16 1.433
C22: C4 1.491, C5 1.331, H14 1.081

Double bonds: O2=S16, C5=C22, C6=C12, O13=N15, S16=O20

C17 [C@@H]: H21, N15, C12 clockwise seen from C5

SMILES: CS(=O)(=O)[C@@H]1C=C[C@@H]([N+](=O)[O-])C=C1

Atoms in the order of the SMILES: C19, S16, O2, O20, C4, C22, C5, C17, N15, O13, O8, C12, C6


atom  x (Å)   y (Å)   z (Å)
H1    -0.244  1.102   2.650
C2    0.696   -0.468  1.508
C3    -0.830  -0.137  -0.383
C4    -0.642  0.740   -2.996
C5    1.761   -0.957  2.441
H6    -1.134  0.720   -3.967
S7    -1.675  -0.196  -1.911
H8    1.720   -0.351  3.350
H9    0.333   0.267   -3.052
O10   3.053   -0.942  1.862
H11   -0.570  1.759   -2.624
O12   -2.900  0.524   -1.742
H13   1.582   -1.992  2.721
S14   0.475   -1.194  -0.034
H15   3.243   -0.045  1.577
C16   -1.096  0.731   0.641
O17   -1.667  -1.552  -2.368
H18   -1.892  1.457   0.596
C19   -0.211  0.535   1.731

Bonds of each atom but hydrogen, with their lengths:
C2: C5 1.498, S14 1.719, C19 1.371
C3: S7 1.747, S14 1.715, C16 1.368
C4: H6 1.089, S7 1.766, H9 1.085, H11 1.087
C5: C2 1.498, H8 1.093, O10 1.416, H13 1.087
S7: C3 1.747, C4 1.766, O12 1.431, O17 1.431
O10: C5 1.416, H15 0.960
O12: S7 1.431
S14: C2 1.719, C3 1.715
C16: C3 1.368, H18 1.078, C19 1.418
O17: S7 1.431
C19: H1 1.080, C2 1.371, C16 1.418

Double bonds: S7=O12, S7=O17
Aromatic bonds: C2:S14, C2:C19, C3:S14, C3:C16, C16:C19

SMILES: CS(=O)(=O)c1ccc(CO)s1

Atoms in the order of the SMILES: C4, S7, O12, O17, C3, C16, C19, C2, C5, O10, S14


atom  x (Å)   y (Å)   z (Å)
H1    -1.968  -1.568  -0.349
H2    0.868   -2.355  -1.149
H3    2.318   -0.379  -1.426
H4    2.623   -1.113  0.156
O5    1.962   1.788   -0.252
H6    -2.291  2.050   0.490
C7    -0.734  0.803   1.230
H8    0.265   -1.751  0.402
C9    -1.206  2.011   0.471
H10   0.940   -0.212  2.060
H11   -2.250  -0.717  -1.885
C12   1.883   -0.586  -0.452
O13   -1.488  -0.049  1.641
O14   -0.332  -0.675  -1.249
H15   -0.780  2.919   0.892
C16   1.580   0.738   0.212
H17   -1.443  -2.301  -1.890
C18   -1.564  -1.361  -1.343
C19   0.766   0.701   1.495
H20   -0.855  1.937   -0.558
C21   0.643   -1.447  -0.581
H22   1.062   1.569   2.085

Bonds of each atom but hydrogen, with their lengths:
O5: C16 1.210
C7: C9 1.503, O13 1.210, C19 1.527
C9: H6 1.086, C7 1.503, H15 1.088, H20 1.090
C12: H3 1.087, H4 1.093, C16 1.512, C21 1.515
O13: C7 1.210
O14: C18 1.413, C21 1.412
C16: O5 1.210, C12 1.512, C19 1.520
C18: H1 1.093, H11 1.086, O14 1.413, H17 1.094
C19: C7 1.527, H10 1.088, C16 1.520, H22 1.090
C21: H2 1.094, H8 1.096, C12 1.515, O14 1.412

Double bonds: O5=C16, C7=O13

SMILES: COCCC(=O)CC(C)=O

Atoms in the order of the SMILES: C18, O14, C21, C12, C16, O5, C19, C7, C9, O13


atom  x (Å)   y (Å)   z (Å)
H1    1.809   -3.356  1.047
C2    3.671   -1.566  1.717
C3    -0.114  -0.744  -0.005
C4    0.283   -2.059  0.276
H5    -0.394  -2.873  0.051
H6    -1.724  3.811   -1.124
H7    2.700   0.832   1.080
C8    0.780   0.296   0.293
H9    -2.631  2.773   -2.243
H10   -3.187  2.975   -0.560
C11   2.018   0.025   0.852
H12   -3.037  0.600   -1.349
N13   4.701   -1.787  2.200
C14   -2.314  2.905   -1.209
C15   -1.437  -0.536  -0.583
C16   2.394   -1.291  1.128
H17   0.500   1.316   0.086
H18   -2.026  -1.426  -0.759
O19   -1.473  1.833   -0.802
C20   1.518   -2.338  0.834
C21   -2.037  0.612   -0.931

Bonds of each atom but hydrogen, with their lengths:
C2: N13 1.159, C16 1.433
C3: C4 1.402, C8 1.403, C15 1.459
C4: C3 1.402, H5 1.082, C20 1.384
C8: C3 1.403, C11 1.385, H17 1.078
C11: H7 1.081, C8 1.385, C16 1.396
N13: C2 1.159
C14: H6 1.085, H9 1.090, H10 1.090, O19 1.422
C15: C3 1.459, H18 1.082, C21 1.341
C16: C2 1.433, C11 1.396, C20 1.396
O19: C14 1.422, C21 1.351
C20: H1 1.080, C4 1.384, C16 1.396
C21: H12 1.084, C15 1.341, O19 1.351

Double bond: C15=C21
Triple bond: C2#N13
Aromatic bonds: C3:C4, C3:C8, C4:C20, C8:C11, C11:C16, C16:C20

C21=C15 Z: O19 and C3 on the same side

SMILES: CO/C=C\c1ccc(C#N)cc1

Atoms in the order of the SMILES: C14, O19, C21, C15, C3, C8, C11, C16, C2, N13, C20, C4


atom  x (Å)   y (Å)   z (Å)
H1    -0.605  -0.383  3.350
F2    1.383   4.991   -1.334
H3    -1.677  -5.044  4.529
C4    -1.439  -4.959  3.471
H5    2.029   -0.033  -0.540
N6    -0.361  -1.048  -1.137
H7    -1.722  0.799   -2.412
H8    -0.931  3.078   -2.989
C9    -0.478  -0.573  1.265
C10   -0.287  2.400   -2.448
F11   0.775   4.754   -3.384
C12   1.478   4.181   -2.402
C13   -0.937  -2.423  2.813
H14   2.835   2.231   -1.141
H15   -0.573  -5.585  3.263
C16   1.383   0.657   -1.065
C17   -0.571  -1.407  0.075
C18   -0.665  -1.061  2.509
H19   -2.281  -5.343  2.898
H20   -0.268  0.480   1.141
C21   1.833   1.924   -1.406
F22   2.765   4.192   -2.772
C23   0.996   2.798   -2.092
C24   -0.735  1.128   -2.121
H25   -0.874  -2.439  0.231
C26   -1.166  -3.572  3.114
C27   0.091   0.256   -1.412

Bonds of each atom but hydrogen, with their lengths:
F2: C12 1.344
C4: H3 1.088, H15 1.089, H19 1.088, C26 1.458
N6: C17 1.281, C27 1.407
C9: C17 1.456, C18 1.349, H20 1.081
C10: H8 1.080, C23 1.390, C24 1.388
F11: C12 1.337
C12: F2 1.344, F11 1.337, F22 1.339, C23 1.497
C13: C18 1.422, C26 1.210
C16: H5 1.081, C21 1.387, C27 1.397
C17: N6 1.281, C9 1.456, H25 1.087
C18: H1 1.082, C9 1.349, C13 1.422
C21: H14 1.081, C16 1.387, C23 1.391
F22: C12 1.339
C23: C10 1.390, C12 1.497, C21 1.391
C24: H7 1.080, C10 1.388, C27 1.395
C26: C4 1.458, C13 1.210
C27: N6 1.407, C16 1.397, C24 1.395

Double bonds: N6=C17, C9=C18
Triple bond: C13#C26
Aromatic bonds: C10:C23, C10:C24, C16:C21, C16:C27, C21:C23, C24:C27

C18=C9 Z: C13 and C17 on the same side
C17=N6 Z: C9 and C27 on the same side

SMILES: CC#C/C=C\C=N/c1ccc(C(F)(F)F)cc1

Atoms in the order of the SMILES: C4, C26, C13, C18, C9, C17, N6, C27, C16, C21, C23, C12, F22, F11, F2, C10, C24